## Computed bond lengths and angles of C#CC[C@](O)(C#N)c1ccc(C)cc1 (gas phase, atoms numbered as in the SMILES, hydrogens last)

bond	length (Å)
C1#C2	1.205
C2-C3	1.459
C3-C4	1.547
C4-O5	1.407
C4-C6	1.485
C6#N7	1.156
C4-C8	1.516
C8:C9	1.390
C9:C10	1.391
C10:C11	1.393
C11-C12	1.502
C11:C13	1.395
C13:C14	1.388
C14:C8	1.393
C1-H15	1.062
C3-H16	1.090
C3-H17	1.090
O5-H18	0.964
C9-H19	1.079
C10-H20	1.082
C12-H21	1.091
C12-H22	1.088
C12-H23	1.089
C13-H24	1.082
C14-H25	1.083

angle	value (degrees)
C1-C2-C3	176.0
C2-C3-C4	111.2
C3-C4-O5	110.3
C3-C4-C6	108.7
C3-C4-C8	109.2
O5-C4-C6	109.8
O5-C4-C8	108.8
C6-C4-C8	110.1
C4-C6-N7	178.8
C4-C8-C9	120.0
C4-C8-C14	120.5
C9-C8-C14	119.4
C8-C9-C10	119.9
C9-C10-C11	121.3